## Computed tautomers (isolated molecules, 298.15 K, ±0.4 kcal/mol)

| tautomer A | tautomer B | ΔH (A to B) (kcal/mol) | ΔG (A to B) (kcal/mol) | B at equilibrium (%) |
| --- | --- | --- | --- | --- |
| CC(C)CC(=O)NCF | CC(C)CC(O)=NCF | 11.5 | 11.4 | <1 |
| CC(C)CC(=O)NCF | CC(C)C=C(O)NCF | 22.3 | 22.1 | <1 |
| CCN=CCC(=O)O | CCNC=CC(=O)O | -5.3 | -5.2 | >99 |
| CCN=CCC(=O)O | CCN=CC=C(O)O | 7.9 | 8.6 | <1 |
| NCOC(=O)C(O)Cl | NCOC(O)C(=O)Cl | 11.0 | 10.8 | <1 |
| NCOC(=O)C(O)Cl | NCOC(O)=C(O)Cl | 29.0 | 29.5 | <1 |
| CCC(C)=S | CC=C(C)S | -0.3 | -0.9 | 82 |
| Nc1cnc(C=O)nc1 | N=C1C=NC(=CO)N=C1 | 17.9 | 18.6 | <1 |
| Nc1cnc(C=O)nc1 | N=C1C=NC(C=O)N=C1 | 30.1 | 29.9 | <1 |
| N#CC=CS | N#CCC=S | 6.5 | 6.0 | <1 |
| CC(=O)c1coc(O)c1 | C=C(O)C1=COC(=O)C1 | -0.3 | 0.8 | 20 |
| CC(=O)c1coc(O)c1 | C=C(O)c1coc(O)c1 | 11.7 | 12.4 | <1 |
| CC(=O)c1coc(O)c1 | CC(=O)C1=COC(=O)C1 | -11.4 | -11.1 | >99 |
| NCc1c[nH]c(O)n1 | NCc1c[nH]c(=O)[nH]1 | -9.0 | -8.9 | >99 |
| NCc1c[nH]c(O)n1 | NCc1cnc(O)[nH]1 | -0.3 | -0.1 | 54 |